**Geometry, computed (isolated molecules, Å, at the energy minimum)**

CC(=O)[C@H]1C[C@H]2[C@@H]1CC[C@H]2P(C)C, C11H19OP

32
C11H19OP
C 0.031 -4.130 -1.396
C 0.615 -2.795 -1.783
O 1.605 -2.706 -2.478
C -0.090 -1.590 -1.217
C 0.296 -1.324 0.270
C 0.842 0.071 -0.128
C 0.466 -0.212 -1.619
C -0.593 0.821 -1.990
C -1.214 1.226 -0.649
C -0.007 1.276 0.298
P -0.459 1.296 2.086
C -1.124 3.005 2.197
C 1.207 1.589 2.805
H -0.914 -4.268 -1.923
H 0.714 -4.931 -1.662
H -0.188 -4.157 -0.329
H -1.167 -1.704 -1.363
H -0.540 -1.313 0.967
H 1.060 -2.003 0.650
H 1.898 0.213 0.088
H 1.288 -0.282 -2.327
H -0.117 1.691 -2.446
H -1.324 0.432 -2.701
H -1.921 0.463 -0.310
H -1.752 2.172 -0.697
H 0.565 2.186 0.079
H -0.446 3.735 1.751
H -2.087 3.059 1.691
H -1.283 3.263 3.244
H 1.718 2.423 2.321
H 1.106 1.805 3.868
H 1.816 0.691 2.703

Rotational constants (GHz): 1.480, 0.370, 0.338

N#C[C@H]1CN([N+](=O)[O-])CCO1, C5H7N3O3

18
C5H7N3O3
N -1.457 -2.684 -1.171
C -0.775 -1.762 -1.316
C 0.109 -0.588 -1.497
C -0.526 0.665 -0.905
N -0.526 0.528 0.544
N -1.239 1.536 1.199
O -0.963 1.731 2.368
O -2.106 2.102 0.558
C 0.785 0.252 1.125
C 1.336 -0.986 0.452
O 1.387 -0.830 -0.961
H 0.248 -0.437 -2.566
H 0.063 1.533 -1.217
H -1.546 0.776 -1.255
H 1.457 1.103 0.975
H 0.666 0.077 2.189
H 2.359 -1.161 0.772
H 0.726 -1.857 0.707

Rotational constants (GHz): 1.932, 0.848, 0.719

CS(=O)(=O)c1ncncc1CCNN, C7H12N4O2S

26
C7H12N4O2S
C 2.061 -2.189 2.328
S 1.791 -1.357 0.800
O 1.168 -2.271 -0.115
O 3.005 -0.697 0.416
C 0.581 -0.098 1.198
N 0.219 -0.032 2.476
C -0.686 0.899 2.773
N -1.245 1.757 1.925
C -0.854 1.661 0.655
C 0.082 0.732 0.199
C 0.447 0.656 -1.253
C -0.518 -0.230 -2.039
N -1.880 0.280 -1.964
N -2.001 1.468 -2.749
H 1.132 -2.631 2.670
H 2.457 -1.490 3.057
H 2.793 -2.955 2.080
H -0.991 0.962 3.809
H -1.296 2.356 -0.048
H 0.410 1.661 -1.673
H 1.460 0.280 -1.377
H -0.159 -0.294 -3.073
H -0.517 -1.235 -1.619
H -2.515 -0.436 -2.295
H -2.114 1.246 -3.734
H -2.832 1.955 -2.445

Rotational constants (GHz): 0.912, 0.495, 0.362